Computed geometry (gas phase, Å, at the energy minimum)

N=C(Cc1ccc(Cl)cc1)C(=O)O, C9H8ClNO2:

21
N=C(Cc1ccc(Cl)cc1)C(=O)O C9H8ClNO2
N 0.15 0.36 2.16
C 0.38 -0.81 1.73
C 0.35 -1.30 0.30
C -0.02 -0.22 -0.68
C 0.97 0.58 -1.25
C 0.63 1.61 -2.13
C -0.70 1.83 -2.43
Cl -1.12 3.10 -3.53
C -1.70 1.04 -1.88
C -1.35 0.02 -1.00
C 0.74 -1.85 2.77
O 0.97 -2.99 2.49
O 0.76 -1.37 4.02
H -0.09 1.01 1.41
H 1.32 -1.73 0.08
H -0.36 -2.13 0.25
H 2.01 0.41 -1.01
H 1.40 2.23 -2.57
H -2.74 1.23 -2.13
H -2.13 -0.59 -0.57
H 0.53 -0.43 3.94

Rotational constants (GHz): 2.517, 0.260, 0.257

CC(=O)O[C@@H](CO)C[SiH3], C5H12O3Si:

21
CC(=O)O[C@@H](CO)C[SiH3] C5H12O3Si
C -2.80 -0.53 0.48
C -1.35 -0.82 0.24
O -0.77 -1.82 0.60
O -0.75 0.19 -0.41
C 0.66 0.03 -0.70
C 0.88 0.78 -2.00
O 0.11 0.26 -3.06
C 1.51 0.59 0.42
Si 1.37 -0.20 2.13
H -2.87 0.23 1.26
H -3.26 -0.12 -0.42
H -3.30 -1.43 0.80
H 0.85 -1.04 -0.86
H 0.66 1.84 -1.83
H 1.92 0.69 -2.29
H -0.81 0.33 -2.80
H 1.30 1.65 0.53
H 2.56 0.51 0.13
H 0.02 -0.03 2.69
H 1.75 -1.62 2.10
H 2.32 0.53 3.00

Rotational constants (GHz): 1.451, 1.121, 0.713